Electron affinities of radicals, computed (isolated molecules, 298.15 K, machine-learned potential, ±2 kJ/mol)

{"radical": "C=CC(OC=C[NH])C1CCC1", "anion": "C=CC(OC=C[NH-])C1CCC1", "electron_affinity_kj_per_mol": 98.4}